**Calculated tautomeric equilibria (gas phase, 298.15 K, machine-learned potential, ±3 kJ/mol)**

tautomer A,tautomer B,ΔH (A to B) (kJ/mol),ΔG (A to B) (kJ/mol)
COC1=COC(=C(C)C)N1,COc1coc(C(C)C)n1,-106.5,-104.8
CC(=O)C1(C)CC(OCC=C(N)O)SCC1N,CC(=O)C1(C)CC(OCCC(N)=O)SCC1N,-92.3,-91.8
CC(=O)C1(C)CC(OCCC(=N)O)SCC1N,CC(=O)C1(C)CC(OCCC(N)=O)SCC1N,-63.7,-60.7
C=C(O)C1(C)CC(OCC=C(N)O)SCC1N,CC(=O)C1(C)CC(OCCC(N)=O)SCC1N,-129.7,-135.2
C=C(O)C1(C)CC(OCCC(=N)O)SCC1N,CC(=O)C1(C)CC(OCCC(N)=O)SCC1N,-105.0,-105.0
OC(O)=C1CN(C(F)(F)F)CCO1,O=C(O)C1CN(C(F)(F)F)CCO1,-97.9,-94.5
CSc1nc(C(F)(F)F)c(P(C)C)cc1N=C(C)O,CSc1nc(C(F)(F)F)c(P(C)C)cc1NC(C)=O,-48.1,-50.1
C=C(O)Nc1cc(P(C)C)c(C(F)(F)F)nc1SC,CSc1nc(C(F)(F)F)c(P(C)C)cc1NC(C)=O,-102.9,-107.2
OC(=CC1CSCN1)c1ccccc1Cl,O=C(CC1CSCN1)c1ccccc1Cl,-23.2,-25.0
OC(=CC(F)(F)F)Cc1ccco1,O=C(Cc1ccco1)CC(F)(F)F,-33.9,-34.1
OC(=Cc1ccco1)CC(F)(F)F,O=C(Cc1ccco1)CC(F)(F)F,-9.9,-11.5
COC(=O)C1N=CC(C(=O)O)=N1,COC(=O)c1nc(C(=O)O)c[nH]1,-111.0,-109.7
COC(=O)C1=NC(C(=O)O)C=N1,COC(=O)c1nc(C(=O)O)c[nH]1,-121.1,-119.2
COC(=O)c1ncc(C(=O)O)[nH]1,COC(=O)c1nc(C(=O)O)c[nH]1,-0.9,-0.2
COC(O)=C1N=CC(C(=O)O)=N1,COC(=O)c1nc(C(=O)O)c[nH]1,-104.3,-105.6
OC(=Nc1ccccc1)Nc1nnc[nH]1,O=C(Nc1ccccc1)Nc1ncn[nH]1,-77.9,-78.4
OC(=Nc1ncn[nH]1)Nc1ccccc1,O=C(Nc1ccccc1)Nc1ncn[nH]1,-20.8,-23.7
OC(=Nc1ccccc1)Nc1ncn[nH]1,O=C(Nc1ccccc1)Nc1ncn[nH]1,-52.9,-53.0
O=C(N=c1[nH]cn[nH]1)Nc1ccccc1,O=C(Nc1ccccc1)Nc1ncn[nH]1,-13.2,-15.4
CCC1=c2ccc(=C(O)O)cc2N=C1,CCc1c[nH]c2cc(C(=O)O)ccc12,-180.0,-179.0
CCC1=C2C=CC(C(=O)O)C=C2N=C1,CCc1c[nH]c2cc(C(=O)O)ccc12,-151.1,-149.8
CCC1C=Nc2cc(C(=O)O)ccc21,CCc1c[nH]c2cc(C(=O)O)ccc12,-48.0,-49.1
O=c1ccc(NO)c[nH]1,ONc1ccc(O)nc1,-6.2,-6.6
CSC(=O)C(O)OCCO,CSC(O)C(=O)OCCO,-23.8,-23.0
CSC(O)=C(O)OCCO,CSC(O)C(=O)OCCO,-104.0,-101.8